Tautomers, calculated (isolated molecules, 298.15 K, ±0.5 kcal/mol)

| tautomer A | tautomer B | ΔH (A to B) (kcal/mol) | ΔG (A to B) (kcal/mol) | B at equilibrium (%) |
| --- | --- | --- | --- | --- |
| CC(=O)C=CC=CC(F)F | CC(=O)CC=C=CC(F)F | 16.5 | 16.0 | <1 |
| C=C(O)CC=C=CC(F)F | CC(=O)CC=C=CC(F)F | -11.4 | -12.1 | >99 |
| C=C(O)C=CC=CC(F)F | CC(=O)CC=C=CC(F)F | 6.8 | 5.7 | <1 |
| CC(O)=CC=C=CC(F)F | CC(=O)CC=C=CC(F)F | -6.3 | -7.1 | >99 |
| OC=CSSCc1ccncc1 | O=CCSSCc1ccncc1 | -4.8 | -5.1 | >99 |
| C=C(O)Oc1cc(=O)cco1 | CC(=O)Oc1cc(=O)cco1 | -25.1 | -25.6 | >99 |
| Nc1cccc(NC(O)=C=[N+]([O-])O)c1 | Nc1cccc(NC(=O)C[N+](=O)[O-])c1 | -48.3 | -48.8 | >99 |
| Nc1cccc(NC(O)=C[N+](=O)[O-])c1 | Nc1cccc(NC(=O)C[N+](=O)[O-])c1 | -8.8 | -9.6 | >99 |
| Nc1cccc(N=C(O)C[N+](=O)[O-])c1 | Nc1cccc(NC(=O)C[N+](=O)[O-])c1 | -12.2 | -12.3 | >99 |
| Nc1cccc(N=C(O)C=[N+]([O-])O)c1 | Nc1cccc(NC(=O)C[N+](=O)[O-])c1 | -17.3 | -18.2 | >99 |